## Reaction enthalpies from bond strengths (computed, gas phase, 298.15 K, bond dissociation enthalpies in kcal/mol, ±0.5 kcal/mol)

COC(=O)CC(=O)C=CO + BrBr → OC=CBr + COC(=O)CC(=O)Br
Broken: C-C in COC(=O)CC(=O)C=CO 108.1, Br-Br in BrBr 46.0
Formed: C-Br in OC=CBr 83.6, C-Br in COC(=O)CC(=O)Br 68.4
ΔH = 154.1 - 152.0 = 2.1 kcal/mol

COC(O)=CC(C)=O + Br → CBr + CC(=O)C=C(O)O
Broken: C-O in COC(O)=CC(C)=O 62.2, Br-H in Br 87.2
Formed: C-Br in CBr 70.2, O-H in CC(=O)C=C(O)O 84.3
ΔH = 149.4 - 154.5 = -5.1 kcal/mol

COc1ccc(CC(=O)C=C(O)P(C)C)cc1 + ClCl → Cl + COc1ccc(CC(=O)C=C(O)P(C)CCl)cc1
Broken: H-C in COc1ccc(CC(=O)C=C(O)P(C)C)cc1 98.4, Cl-Cl in ClCl 57.8
Formed: H-Cl in Cl 103.0, C-Cl in COc1ccc(CC(=O)C=C(O)P(C)CCl)cc1 79.8
ΔH = 156.2 - 182.8 = -26.6 kcal/mol